**Calculated proton affinities of O=C1CCC(C(F)(F)F)CC1C(F)(F)F (isolated molecules, 298.15 K, machine-learned potential, ±0.6 kcal/mol)**

| ion formed | atom | proton affinity (kcal/mol) |
| --- | --- | --- |
| [OH+]=C1CCC(C(F)(F)F)CC1C(F)(F)F | O | 186.2 |